Enthalpies of homolysis, computed (isolated molecules, 298.15 K, machine-learned potential, ±0.5 kcal/mol):

**ON1CCCO1**

bond	radicals formed	enthalpy of homolysis (kcal/mol)
N-O	[OH] + C1C[N]OC1	54.7
O-H	[O]N1CCCO1 + [H]	77.7
C-H	ON1[CH]CCO1 + [H]	98.1
C-H	ON1C[CH]CO1 + [H]	99.5
C-H	ON1CC[CH]O1 + [H]	96.0

**O=COCCC1CO1**

bond	radicals formed	enthalpy of homolysis (kcal/mol)
C-O	[CH]=O + [O]CCC1CO1	99.9
C-O	[O]C=O + [CH2]CC1CO1	92.2
C-C	[CH2]OC=O + [CH2]C1CO1	87.6
C-C	[CH2]COC=O + [CH]1CO1	97.0
C-H	O=[C]OCCC1CO1 + [H]	99.0
C-H	O=CO[CH]CC1CO1 + [H]	98.9
C-H	O=COC[CH]C1CO1 + [H]	97.4
C-H	O=COCC[C]1CO1 + [H]	103.2
C-H	O=COCCC1[CH]O1 + [H]	103.7

**CC(=O)NCC(C)(C)[N+](=O)[O-]**

bond	radicals formed	enthalpy of homolysis (kcal/mol)
C-C	[CH3] + CC(C)(CN[C]=O)[N+](=O)[O-]	89.3
C-N	C[C]=O + CC(C)(C[NH])[N+](=O)[O-]	98.4
C-N	CC([NH])=O + [CH2]C(C)(C)[N+](=O)[O-]	99.1
C-C	[CH2]NC(C)=O + C[C](C)[N+](=O)[O-]	79.7
C-C	C[C](CNC(C)=O)[N+](=O)[O-] + [CH3]	86.3
C-H	[CH2]C(=O)NCC(C)(C)[N+](=O)[O-] + [H]	98.5
N-H	CC(=O)[N]CC(C)(C)[N+](=O)[O-] + [H]	110.1
C-H	CC(=O)N[CH]C(C)(C)[N+](=O)[O-] + [H]	94.2
C-H	[CH2]C(C)(CNC(C)=O)[N+](=O)[O-] + [H]	103.3
C-N	C[C](C)CNC(C)=O + O=[N+][O-]	64.4

**CC(C)c1cccc(C(=O)O)n1**

bond	radicals formed	enthalpy of homolysis (kcal/mol)
C-C	[CH3] + C[CH]c1cccc(C(=O)O)n1	77.5
C-C	C[CH]C + O=C(O)c1ccc[c]n1	100.1
C-C	CC(C)c1ccc[c]n1 + O=[C]O	102.5
C-O	CC(C)c1cccc([C]=O)n1 + [OH]	112.8
C-H	[CH2]C(C)c1cccc(C(=O)O)n1 + [H]	102.5
C-H	C[C](C)c1cccc(C(=O)O)n1 + [H]	86.5
C-H	CC(C)c1[c]ccc(C(=O)O)n1 + [H]	113.6
C-H	CC(C)c1c[c]cc(C(=O)O)n1 + [H]	112.5
C-H	CC(C)c1cc[c]c(C(=O)O)n1 + [H]	116.1
O-H	CC(C)c1cccc(C([O])=O)n1 + [H]	112.4

**CC(C)c1nc(CO)co1**

bond	radicals formed	enthalpy of homolysis (kcal/mol)
C-C	[CH3] + C[CH]c1nc(CO)co1	76.5
C-C	C[CH]C + OCc1co[c]n1	111.4
C-C	CC(C)c1n[c]co1 + [CH2]O	107.3
C-O	[CH2]c1coc(C(C)C)n1 + [OH]	82.8
C-H	[CH2]C(C)c1nc(CO)co1 + [H]	102.7
C-H	C[C](C)c1nc(CO)co1 + [H]	84.5
C-H	CC(C)c1nc([CH]O)co1 + [H]	83.2
O-H	CC(C)c1nc(C[O])co1 + [H]	106.1
C-H	CC(C)c1nc(CO)[c]o1 + [H]	121.4

**Fc1cccs1**

bond	radicals formed	enthalpy of homolysis (kcal/mol)
C-F	[F] + [c]1cccs1	124.1
C-H	Fc1[c]ccs1 + [H]	117.8
C-H	Fc1c[c]cs1 + [H]	115.4
C-H	Fc1cc[c]s1 + [H]	118.0

**COc1coc(O)n1**

bond	radicals formed	enthalpy of homolysis (kcal/mol)
C-O	[CH3] + [O]c1coc(O)n1	56.0
C-O	C[O] + Oc1n[c]co1	107.7
C-O	COc1co[c]n1 + [OH]	121.9
C-H	[CH2]Oc1coc(O)n1 + [H]	98.5
C-H	COc1[c]oc(O)n1 + [H]	118.3
O-H	COc1coc([O])n1 + [H]	69.3

**CCCC(=O)CCl**

bond	radicals formed	enthalpy of homolysis (kcal/mol)
C-C	[CH3] + [CH2]CC(=O)CCl	89.6
C-C	[CH2]C + [CH2]C(=O)CCl	82.9
C-C	[CH2]CC + O=[C]CCl	84.2
C-C	CCC[C]=O + [CH2]Cl	79.7
C-Cl	[CH2]C(=O)CCC + [Cl]	76.3
C-H	[CH2]CCC(=O)CCl + [H]	101.5
C-H	C[CH]CC(=O)CCl + [H]	98.9
C-H	CC[CH]C(=O)CCl + [H]	91.1
C-H	CCCC(=O)[CH]Cl + [H]	89.5